Geometry, computed (gas phase, Å, at the energy minimum)

O=C(Oc1ccncc1)c1cnnn1/C=N\[C@@]1(OC(F)(F)F)CN1, C12H9F3N6O3:

Rotational constants (GHz): 0.508, 0.129, 0.120

33
O=C(Oc1ccncc1)c1cnnn1/C=N\[C@@]1(OC(F)(F)F)CN1
H -2.23 -0.83 4.75
C -0.41 0.36 -1.17
F 1.56 -0.79 1.28
H -0.79 -2.71 4.60
C 1.73 -0.84 2.61
C 0.41 0.76 -3.33
C 2.01 0.66 -5.07
N -0.26 -1.86 4.74
C -0.01 -0.33 -5.39
H 2.36 1.65 -3.18
C 1.67 1.09 -3.79
H -0.80 0.14 5.37
N -1.18 0.41 1.20
O -0.52 -0.83 -1.34
H -1.86 -1.48 0.58
C -1.16 -0.68 4.78
C -0.42 -1.04 3.57
N -1.43 1.30 2.18
C -0.46 0.04 -4.13
F 2.83 -0.18 2.90
C -0.77 1.06 0.07
N 1.20 -0.04 -5.87
O 0.05 1.24 -2.08
F 1.89 -2.12 2.93
N -1.19 2.49 1.71
H -0.66 -0.90 -6.04
O 0.70 -0.25 3.25
H -0.50 3.24 -0.17
C -1.40 -0.98 1.42
N -1.13 -1.62 2.47
H 2.99 0.89 -5.48
H -1.45 -0.23 -3.78
C -0.77 2.38 0.42

O=[N+]([O-])[C@@H]1[C@@H](O)[C@@H](F)[C@H]2CCS[C@H]2C[C@@H]1NCc1ccccc1, C16H21FN2O3S:

Rotational constants (GHz): 0.332, 0.211, 0.153

44
O=[N+]([O-])[C@@H]1[C@@H](O)[C@@H](F)[C@H]2CCS[C@H]2C[C@@H]1NCc1ccccc1
O 0.24 4.05 -1.09
H -2.34 -3.64 -1.26
H -2.83 -0.21 2.10
H 0.99 0.33 -3.79
O -0.02 3.87 2.64
H 2.13 0.68 0.94
H -0.80 -5.21 -0.12
H 3.19 0.24 -2.66
C 0.99 -0.49 -0.46
H 2.95 -1.39 -3.30
H -2.77 -1.41 -0.28
C 1.10 -0.31 -2.90
C 0.10 1.15 1.37
H -0.51 4.56 -0.77
H 0.25 1.28 2.46
H -1.00 2.40 -0.90
H -1.31 -0.28 2.98
C -0.41 -3.88 1.51
C -2.11 -2.11 0.23
H 0.26 -4.56 2.02
C 0.92 1.85 -1.59
C 0.35 2.53 0.77
C 2.56 -0.64 -2.62
S 2.56 -1.32 -0.94
H 0.55 -1.23 -3.08
H 0.84 2.28 -2.59
C -1.75 -0.35 1.98
C 1.17 0.16 0.91
H -0.20 -2.35 3.00
N -1.27 0.72 1.10
H 1.38 2.83 0.96
O -1.56 3.86 1.12
C 0.54 0.38 -1.65
H -0.55 0.35 -1.69
C -0.67 -2.63 2.07
H -1.89 1.51 1.21
C -1.51 -1.73 1.42
H 0.25 -1.28 -0.36
H 1.24 -0.64 1.64
C -1.87 -3.36 -0.33
F 2.25 2.01 -1.20
C 0.03 2.70 -0.71
N -0.47 3.52 1.57
C -1.00 -4.24 0.31

CS(=O)(=O)c1cccc(C(F)(F)F)c1, C8H7F3O2S:

Rotational constants (GHz): 1.243, 0.349, 0.306

21
CS(=O)(=O)c1cccc(C(F)(F)F)c1
C -1.81 -2.36 0.90
F 0.20 3.31 -1.89
O 0.00 -3.27 -0.72
C 0.42 1.64 -0.26
C 0.12 -0.73 -0.23
C 1.68 1.49 0.31
F -1.40 3.11 -0.47
H -1.34 0.64 -1.00
O -1.79 -1.79 -1.62
S -0.87 -2.15 -0.58
H 1.74 -1.90 0.54
C -0.37 0.53 -0.54
C 2.16 0.22 0.61
H 2.29 2.36 0.52
F 0.48 3.96 0.14
H 3.14 0.10 1.04
H -1.13 -2.55 1.73
H -2.41 -1.48 1.08
C -0.08 3.01 -0.62
C 1.38 -0.90 0.33
H -2.44 -3.23 0.73

CCO[C@@H]1Cc2cccnc2S1, C9H11NOS:

Rotational constants (GHz): 1.360, 0.614, 0.560

23
CCO[C@@H]1Cc2cccnc2S1
H -2.64 -0.75 0.12
N -0.15 2.36 1.38
C -0.82 -1.44 1.02
H 2.14 -3.15 -0.96
H -1.64 1.39 -2.09
H -1.45 -2.19 1.50
C -0.57 1.14 1.10
H 3.26 -1.78 -0.86
C -1.57 -0.71 -0.10
H -0.84 3.72 -1.63
H -1.41 -1.22 -1.05
O 0.31 -2.14 0.60
C -0.78 2.95 -0.87
C -1.23 1.65 -1.12
C 2.47 -2.31 -0.34
C -0.27 3.25 0.38
C 1.31 -1.38 -0.06
H 1.63 -0.55 0.58
S -0.47 -0.16 2.29
H 0.07 4.26 0.61
H 0.92 -0.96 -0.99
C -1.13 0.72 -0.11
H 2.87 -2.71 0.59

O=CCNC(=O)NCCc1ccccc1, C11H14N2O2:

Rotational constants (GHz): 0.671, 0.635, 0.444

29
O=CCNC(=O)NCCc1ccccc1
C 1.12 1.46 1.71
C -1.15 1.35 -0.74
H -1.49 -2.29 0.37
H 0.13 3.13 0.78
C -0.48 -2.43 0.77
H -1.81 1.85 -0.04
H 1.75 2.80 0.16
C 0.53 0.04 -2.53
C 0.23 1.53 -0.64
C 0.82 2.33 0.48
H 1.83 0.68 1.45
H -1.27 -0.79 -3.37
O -1.59 -0.79 2.59
C -0.57 -0.40 2.04
H -2.76 0.38 -1.78
N 0.13 -1.20 1.18
O 1.35 -2.63 -0.76
C 1.06 0.87 -1.55
H 0.74 -0.78 0.49
H 1.18 -0.47 -3.22
C -1.69 0.52 -1.72
H -0.03 -4.09 -0.60
H 1.59 2.07 2.48
C 0.35 -3.11 -0.28
N -0.06 0.85 2.29
H -0.62 1.37 2.93
C -0.85 -0.14 -2.61
H 2.13 1.01 -1.49
H -0.59 -3.11 1.62

COc1ccc(CC(=O)C(=O)CS)cc1, C11H12O3S:

Rotational constants (GHz): 0.879, 0.318, 0.290

27
COc1ccc(CC(=O)C(=O)CS)cc1
H 2.21 3.84 0.99
S 2.61 1.89 -0.31
H -0.45 -0.57 3.07
H -1.21 -3.47 -2.89
H -2.38 0.68 -1.90
H 2.89 0.72 0.28
O 1.88 0.41 2.73
H -2.01 1.46 0.42
H 0.42 -1.98 1.16
H 3.04 2.59 1.96
H -1.25 0.97 2.68
H 0.06 -2.75 -1.14
C 0.91 2.34 1.75
C -0.50 0.26 2.37
H -1.20 -2.69 -4.48
C -1.20 -1.08 -1.67
O -1.46 -1.41 -2.96
C -0.78 -0.22 0.96
C -0.20 -1.40 0.50
O -0.08 3.03 1.72
H 0.22 -2.54 -3.42
C -0.87 -2.59 -3.45
C 2.25 2.79 1.24
C -1.57 0.53 0.08
C -1.78 0.11 -1.22
C -0.40 -1.83 -0.81
C 0.85 0.92 2.34